# Deprotonation enthalpies (computed, gas phase, 298.15 K, ±0.5 kcal/mol)

## CCCNC(=O)OCCO

ion formed: atom, deprotonation enthalpy (kcal/mol)
- CCC[N-]C(=O)OCCO: N, 351.5
- CCCNC(=O)OCC[O-]: O, 369.9

## NCC(=O)NCc1ccncc1

- NCC(=O)[N-]Cc1ccncc1: N, 348.6
- N[CH-]C(=O)NCc1ccncc1: C, 369.1